Bond dissociation enthalpy by substituent, computed (gas phase, 298.15 K, from a machine-learned potential, ±0.5 kcal/mol)

| substituent | molecule | product | bond dissociation enthalpy (kcal/mol) |
| --- | --- | --- | --- |
| 4-cyanophenyl | C=CC(OC(=O)CF)c1ccc(C#N)cc1 | C=C[C](OC(=O)CF)c1ccc(C#N)cc1 + [H] | 79.8 |
| 4-pyridyl | C=CC(OC(=O)CF)c1ccncc1 | C=C[C](OC(=O)CF)c1ccncc1 + [H] | 80.0 |
| 4-methoxyphenyl | C=CC(OC(=O)CF)c1ccc(OC)cc1 | C=C[C](OC(=O)CF)c1ccc(OC)cc1 + [H] | 80.3 |
| carboxy | C=CC(OC(=O)CF)C(=O)O | C=C[C](OC(=O)CF)C(=O)O + [H] | 81.4 |
| H | C=CCOC(=O)CF | C=C[CH]OC(=O)CF + [H] | 83.8 |
| cyclopropyl | C=CC(OC(=O)CF)C1CC1 | C=C[C](OC(=O)CF)C1CC1 + [H] | 85.5 |
| fluoro | C=CC(F)OC(=O)CF | C=C[C](F)OC(=O)CF + [H] | 90.4 |

| substituent | molecule | product | bond dissociation enthalpy (kcal/mol) |
| --- | --- | --- | --- |
| dimethylamino | CSCC(=O)Nc1cccc(N(C)C)c1 | CSCC(=O)Nc1[c]c(N(C)C)ccc1 + [H] | 111.5 |
| ethyl | CCc1cccc(NC(=O)CSC)c1 | CCc1[c]c(NC(=O)CSC)ccc1 + [H] | 113.3 |
| hydroxy | CSCC(=O)Nc1cccc(O)c1 | CSCC(=O)Nc1[c]c(O)ccc1 + [H] | 113.8 |
| methoxycarbonyl | COC(=O)c1cccc(NC(=O)CSC)c1 | COC(=O)c1[c]c(NC(=O)CSC)ccc1 + [H] | 114.5 |
| formyl | CSCC(=O)Nc1cccc(C=O)c1 | CSCC(=O)Nc1[c]c(C=O)ccc1 + [H] | 114.6 |
| chloro | CSCC(=O)Nc1cccc(Cl)c1 | CSCC(=O)Nc1[c]c(Cl)ccc1 + [H] | 115.1 |
| cyano | CSCC(=O)Nc1cccc(C#N)c1 | CSCC(=O)Nc1[c]c(C#N)ccc1 + [H] | 115.1 |
| carboxy | CSCC(=O)Nc1cccc(C(=O)O)c1 | CSCC(=O)Nc1[c]c(C(=O)O)ccc1 + [H] | 115.3 |

| substituent | molecule | product | bond dissociation enthalpy (kcal/mol) |
| --- | --- | --- | --- |
| H | C=CCNC | [CH2]C=C + C[NH] | 67.8 |
| cyclopropyl | C=CCNCC1CC1 | [CH2]C=C + [NH]CC1CC1 | 68.1 |
| acetyl | C=CCNCC(C)=O | [CH2]C=C + CC(=O)C[NH] | 68.3 |
| methoxycarbonyl | C=CCNCC(=O)OC | [CH2]C=C + COC(=O)C[NH] | 68.4 |
| dimethylamino | C=CCNCN(C)C | [CH2]C=C + CN(C)C[NH] | 68.4 |
| hydroxy | C=CCNCO | [CH2]C=C + [NH]CO | 68.9 |
| mercapto | C=CCNCS | [CH2]C=C + [NH]CS | 69.4 |
| ethynyl | C#CCNCC=C | C#CC[NH] + [CH2]C=C | 69.7 |